Calculated forces (eV/Å, ±0.009) and positions (Å), a distorted molecule. Atoms in the order of the SMILES, hydrogens last

## NCC[C@H](Cl)C=O

Energy above the relaxed shape: 3.100 eV

| atom | Fx (eV/Å) | Fy (eV/Å) | Fz (eV/Å) | x (Å) | y (Å) | z (Å) |
| --- | --- | --- | --- | --- | --- | --- |
| N1 | -3.615 | -0.313 | -1.614 | -0.177 | 0.758 | -1.361 |
| C2 | -2.527 | 1.802 | -0.866 | 0.457 | -0.566 | -1.235 |
| C3 | 9.383 | 0.344 | -1.374 | 0.683 | -0.829 | 0.218 |
| C4 | -3.678 | -1.933 | -2.258 | -0.166 | -0.382 | 1.278 |
| Cl5 | 0.013 | 0.491 | 0.335 | -1.719 | -1.429 | 1.066 |
| C6 | 2.406 | 1.611 | 0.176 | -0.541 | 1.034 | 1.321 |
| O7 | 0.393 | -0.175 | 0.128 | 0.312 | 1.870 | 1.539 |
| H8 | 2.671 | 1.879 | 0.970 | 0.329 | 1.569 | -1.334 |
| H9 | 0.657 | -1.789 | 1.416 | -0.719 | 1.022 | -2.243 |
| H10 | -0.561 | -0.813 | -1.614 | -0.371 | -1.229 | -1.337 |
| H11 | 0.289 | -1.209 | 1.314 | 1.208 | -0.583 | -2.048 |
| H12 | -1.775 | -2.801 | 0.076 | 1.632 | 0.089 | 0.396 |
| H13 | -2.140 | 3.671 | 0.814 | 1.299 | -2.016 | 0.214 |
| H14 | 1.208 | -0.797 | 2.870 | 0.164 | -0.705 | 2.176 |
| H15 | -2.723 | 0.029 | -0.370 | -1.503 | 1.388 | 1.238 |